Acidities of C=Cc1c[nH]c(F)n1 (computed, gas phase, 298.15 K, from a machine-learned potential, ±0.02 eV):

ion formed	atom	deprotonation enthalpy (eV)
C=Cc1c[n-]c(F)n1	N	14.542